Conformers (computed, gas phase, atoms numbered as in the SMILES, hydrogens last, from a machine-learned potential, ±0.4 kJ/mol)

CC[C@@H]1CS[C@H](Cc2nccnc2C=O)[C@]1(SC)N(C)C:

conformer,shape,energy above the lowest (kJ/mol)
1,C1-C2-C3-C4 -84°; S5-C6-C7-C8 63°; C6-C7-C8-N9 70°; N12-C13-C14-O15 171°; C6-C16-S17-C18 -28°,0.0
2,C1-C2-C3-C4 -84°; S5-C6-C7-C8 48°; C6-C7-C8-N9 -108°; N12-C13-C14-O15 -180°; C6-C16-S17-C18 -29°,0.8
3,C1-C2-C3-C4 -85°; S5-C6-C7-C8 156°; C6-C7-C8-N9 -60°; N12-C13-C14-O15 -164°; C6-C16-S17-C18 -30°,7.0
4,C1-C2-C3-C4 -83°; S5-C6-C7-C8 60°; C6-C7-C8-N9 70°; N12-C13-C14-O15 167°; C6-C16-S17-C18 151°,7.6
5,C1-C2-C3-C4 -86°; S5-C6-C7-C8 163°; C6-C7-C8-N9 113°; N12-C13-C14-O15 -178°; C6-C16-S17-C18 -29°,15.5

CC[C@@H]1CS[C@@H](Cl)[C@@H]1C#N:

conformer,shape,energy above the lowest (kJ/mol)
1,C1-C2-C3-C4 -179°,0.0
2,C1-C2-C3-C4 -63°,0.9
3,C1-C2-C3-C4 -69°,10.0
4,C1-C2-C3-C4 42°,12.3
5,C1-C2-C3-C4 -152°,16.9

CC[C@@H]1CS[C@@H](Cl)[C@H]1C#N:

conformer,shape,energy above the lowest (kJ/mol)
1,C1-C2-C3-C4 -62°,0.0
2,C1-C2-C3-C4 67°,3.5
3,C1-C2-C3-C4 -164°,5.9
4,C1-C2-C3-C4 -72°,12.4
5,C1-C2-C3-C4 -180°,13.0

CC[C@@H]1CS[C@H](Cl)[C@@H]1C#N:

conformer,shape,energy above the lowest (kJ/mol)
1,C1-C2-C3-C4 -180°,0.0
2,C1-C2-C3-C4 -62°,1.1
3,C1-C2-C3-C4 -76°,1.3
4,C1-C2-C3-C4 179°,7.2
5,C1-C2-C3-C4 58°,9.7

CC[C@@H]1CS[C@H](Cl)[C@H]1C#N:

conformer,shape,energy above the lowest (kJ/mol)
1,C1-C2-C3-C4 -63°,0.0
2,C1-C2-C3-C4 178°,2.3
3,C1-C2-C3-C4 -73°,3.3
4,C1-C2-C3-C4 67°,3.8
5,C1-C2-C3-C4 43°,21.4

CC[C@@H]1CS[C@@H](O)C[C@@H](C(F)(F)F)[C@@H]([Si](C)(C)C)C1:

conformer,shape,energy above the lowest (kJ/mol)
1,C1-C2-C3-C4 -55°; S5-C6-O7-H29 -50°; C8-C9-C10-F11 179°; C9-C14-Si15-C16 166°,0.0
2,C1-C2-C3-C4 -164°; S5-C6-O7-H29 -51°; C8-C9-C10-F11 -61°; C9-C14-Si15-C16 -77°,1.0
3,C1-C2-C3-C4 69°; S5-C6-O7-H29 -48°; C8-C9-C10-F11 179°; C9-C14-Si15-C16 162°,7.4